**Calculated heats of reaction (isolated molecules, 298.15 K, from a machine-learned potential, ±2 kJ/mol)**

reaction	type	heat of reaction (kJ/mol)	Gibbs energy of reaction (kJ/mol)
S=CCc1ccncc1 + chlorine (ClCl) -> S=CCc1ccncc1Cl + hydrogen chloride (Cl)	chlorination of the aromatic ring	-122	-119
S=CCc1ccncc1 + chlorine (ClCl) -> S=CC(Cl)c1ccncc1 + hydrogen chloride (Cl)	chlorination of a saturated carbon	-113	-110
S=CCc1ccncc1 + nitric acid (O[N+](=O)[O-]) -> O=[N+]([O-])c1cc(CC=S)ccn1 + water (O)	nitration of the aromatic ring with nitric acid	-119	-112
S=CCc1ccncc1 + methane (C) -> CC=S + Cc1ccncc1	exchange of groups with methane	5	-6
CC(=[N+]=[N-])S(C)=O + chlorine (ClCl) -> CC(=[N+]=[N-])S(=O)CCl + hydrogen chloride (Cl)	chlorination of a saturated carbon	-108	-105
CC(=[N+]=[N-])S(C)=O + water (O) -> CC(O)S(C)=O + nitrogen (N#N)	exchange of diazo nitrogen for water	-263	-255
CC(=[N+]=[N-])S(C)=O + chlorine (ClCl) -> CS(=O)C(CCl)=[N+]=[N-] + hydrogen chloride (Cl)	chlorination of a saturated carbon	-116	-113
CC(=[N+]=[N-])S(C)=O + methane (C) -> ethane (CC) + CS(=O)C=[N+]=[N-]	exchange of groups with methane	20	18
COc1ccsc1 + chlorine (ClCl) -> COc1ccsc1Cl + hydrogen chloride (Cl)	chlorination of the aromatic ring	-95	-95
COc1ccsc1 + nitric acid (O[N+](=O)[O-]) -> COc1cscc1[N+](=O)[O-] + water (O)	nitration of the aromatic ring with nitric acid	-104	-98
COc1ccsc1 + chlorine (ClCl) -> COc1cscc1Cl + hydrogen chloride (Cl)	chlorination of the aromatic ring	-112	-110
COc1ccsc1 + chlorine (ClCl) -> ClCOc1ccsc1 + hydrogen chloride (Cl)	chlorination of a saturated carbon	-126	-123
O=C(O)N(CO)C(F)F + chlorine (ClCl) -> O=C(O)N(CO)C(F)(F)Cl + hydrogen chloride (Cl)	chlorination of a saturated carbon	-92	-88
O=C(O)N(CO)C(F)F + chlorine (ClCl) -> O=C(O)N(C(F)F)C(O)Cl + hydrogen chloride (Cl)	chlorination of a saturated carbon	-122	-117
O=C(O)N(CO)C(F)F -> O=CN(C(=O)O)C(F)F + hydrogen ([H][H])	loss of hydrogen from the alcohol	49	15
O=C(O)N(CO)C(F)F + water (O) -> O=C(O)O + OCNC(F)F	hydrolysis of the C(=O)-N bond	14	10
NN1CCCCC1=O + chlorine (ClCl) -> NN1CCCC(Cl)C1=O + hydrogen chloride (Cl)	chlorination of a saturated carbon	-115	-111
NN1CCCCC1=O + chlorine (ClCl) -> NN1CC(Cl)CCC1=O + hydrogen chloride (Cl)	chlorination of a saturated carbon	-126	-122
SC1NC1(S)Br + hydrogen chloride (Cl) -> SC1NC1(S)Cl + hydrogen bromide (Br)	exchange of bromine for chlorine	9	8
SC1NC1(S)Br + chlorine (ClCl) -> SC1(Cl)NC1(S)Br + hydrogen chloride (Cl)	chlorination of a saturated carbon	-105	-102
SC1NC1(S)Br + ammonia (N) -> NC1(S)NC1S + hydrogen bromide (Br)	exchange of bromine for amino	-10	-10
SC1NC1(S)Br -> SC1=C(S)N1 + hydrogen bromide (Br)	loss of hydrogen bromide	197	147
FC(F)C=CC[SiH3] + methane (C) -> C=CC(F)F + CC[SiH3]	exchange of groups with methane	29	21
FC(F)C=CC[SiH3] + chlorine (ClCl) -> FC(F)(Cl)C=CC[SiH3] + hydrogen chloride (Cl)	chlorination of a saturated carbon	-123	-119
FC(F)C=CC[SiH3] + 1,3-butadiene (C=CC=C) -> FC(F)C1CC=CCC1C[SiH3]	Diels-Alder reaction with 1,3-butadiene	-161	-96
FC(F)C=CC[SiH3] + hydrogen chloride (Cl) -> FC(F)C(Cl)CC[SiH3]	addition of hydrogen chloride to the C=C bond	-53	-8
C=CCC=CO + hydrogen chloride (Cl) -> CC(Cl)CC=CO	addition of hydrogen chloride to the C=C bond	-76	-29
C=CCC=CO + hydrogen bromide (Br) -> CC(Br)CC=CO	addition of hydrogen bromide to the C=C bond	-83	-38
C=CCC=CO + hydrogen ([H][H]) -> CCCC=CO	hydrogenation of the C=C bond	-124	-88
C=CCC=CO + methane (C) -> ethylene (C=C) + CCC=CO	exchange of groups with methane	25	20